## Computed bond lengths and angles (gas phase, atoms numbered as in the SMILES, hydrogens last)

### CC(=O)N[C@H]1CCNCC[C@@H]1C#CF

bond: length (Å)
C1-C2: 1.509
C2=O3: 1.220
C2-N4: 1.360
N4-C5: 1.459
C5-C6: 1.534
C6-C7: 1.524
C7-N8: 1.458
N8-C9: 1.460
C9-C10: 1.524
C10-C11: 1.536
C11-C12: 1.468
C12#C13: 1.199
C13-F14: 1.284
C11-C5: 1.548

angle: value (degrees)
C1-C2-O3: 122.0
C1-C2-N4: 115.4
O3-C2-N4: 122.6
C2-N4-C5: 122.5
N4-C5-C6: 111.0
N4-C5-C11: 111.2
C6-C5-C11: 110.9
C5-C6-C7: 113.7
C6-C7-N8: 112.1
C7-N8-C9: 115.2
N8-C9-C10: 110.8
C9-C10-C11: 116.3
C10-C11-C12: 108.6
C10-C11-C5: 114.0

### CC(=O)N[C@H]1CCNCOC1

bond: length (Å)
C1-C2: 1.509
C2=O3: 1.221
C2-N4: 1.356
N4-C5: 1.451
C5-C6: 1.528
C6-C7: 1.526
C7-N8: 1.459
N8-C9: 1.426
C9-O10: 1.433
O10-C11: 1.416
C11-C5: 1.525

angle: value (degrees)
C1-C2-O3: 122.1
C1-C2-N4: 115.6
O3-C2-N4: 122.3
C2-N4-C5: 121.9
N4-C5-C6: 111.5
N4-C5-C11: 107.0
C6-C5-C11: 114.1
C5-C6-C7: 114.9
C6-C7-N8: 113.3
C7-N8-C9: 116.3
N8-C9-O10: 116.5
C9-O10-C11: 115.2
O10-C11-C5: 110.5

### CC(=O)N[C@H]1CCNc2nc3ccccc3nc2C1

bond: length (Å)
C1-C2: 1.509
C2=O3: 1.220
C2-N4: 1.358
N4-C5: 1.454
C5-C6: 1.523
C6-C7: 1.515
C7-N8: 1.469
N8-C9: 1.389
C9:N10: 1.309
N10:C11: 1.363
C11:C12: 1.411
C12:C13: 1.373
C13:C14: 1.412
C14:C15: 1.373
C15:C16: 1.411
C16:N17: 1.366
N17:C18: 1.308
C18-C19: 1.501
C19-C5: 1.527
C18:C9: 1.441
C16:C11: 1.410

angle: value (degrees)
C1-C2-O3: 122.3
C1-C2-N4: 115.7
O3-C2-N4: 122.0
C2-N4-C5: 121.6
N4-C5-C6: 110.3
N4-C5-C19: 108.0
C6-C5-C19: 112.9
C5-C6-C7: 113.7
C6-C7-N8: 114.2
C7-N8-C9: 118.8
N8-C9-N10: 117.5
N8-C9-C18: 120.4
N10-C9-C18: 122.1
C9-N10-C11: 117.3

### CC(=O)N[C@H]1CCO[C@H](NCNC(=O)NC2CCCCC2)CC1

bond: length (Å)
C1-C2: 1.510
C2=O3: 1.219
C2-N4: 1.359
N4-C5: 1.458
C5-C6: 1.524
C6-C7: 1.522
C7-O8: 1.416
O8-C9: 1.448
C9-N10: 1.423
N10-C11: 1.445
C11-N12: 1.458
N12-C13: 1.379
C13=O14: 1.225
C13-N15: 1.369
N15-C16: 1.459
C16-C17: 1.529
C17-C18: 1.526
C18-C19: 1.525
C19-C20: 1.525
C20-C21: 1.526
C9-C22: 1.526
C22-C23: 1.528
C23-C5: 1.534
C21-C16: 1.530

angle: value (degrees)
C1-C2-O3: 122.2
C1-C2-N4: 115.7
O3-C2-N4: 122.2
C2-N4-C5: 122.0
N4-C5-C6: 109.0
N4-C5-C23: 111.1
C6-C5-C23: 114.2
C5-C6-C7: 115.4
C6-C7-O8: 110.4
C7-O8-C9: 116.2
O8-C9-N10: 109.6
O8-C9-C22: 112.2
N10-C9-C22: 110.3
C9-N10-C11: 116.9

### CC(=O)N[C@H]1CCO[C@H](NNCCO)C1

bond: length (Å)
C1-C2: 1.509
C2=O3: 1.219
C2-N4: 1.360
N4-C5: 1.459
C5-C6: 1.528
C6-C7: 1.515
C7-O8: 1.424
O8-C9: 1.424
C9-N10: 1.433
N10-N11: 1.425
N11-C12: 1.456
C12-C13: 1.514
C13-O14: 1.413
C9-C15: 1.520
C15-C5: 1.524

angle: value (degrees)
C1-C2-O3: 122.4
C1-C2-N4: 115.5
O3-C2-N4: 122.0
C2-N4-C5: 121.3
N4-C5-C6: 111.2
N4-C5-C15: 109.6
C6-C5-C15: 109.8
C5-C6-C7: 110.7
C6-C7-O8: 111.3
C7-O8-C9: 111.8
O8-C9-N10: 109.3
O8-C9-C15: 110.7
N10-C9-C15: 112.1
C9-N10-N11: 111.4

### CC(=O)N[C@H]1CCO[C@@H](NNCCO)C1

bond: length (Å)
C1-C2: 1.509
C2=O3: 1.219
C2-N4: 1.360
N4-C5: 1.449
C5-C6: 1.524
C6-C7: 1.517
C7-O8: 1.422
O8-C9: 1.426
C9-N10: 1.436
N10-N11: 1.426
N11-C12: 1.459
C12-C13: 1.516
C13-O14: 1.413
C9-C15: 1.521
C15-C5: 1.521

angle: value (degrees)
C1-C2-O3: 122.4
C1-C2-N4: 115.6
O3-C2-N4: 122.0
C2-N4-C5: 121.7
N4-C5-C6: 112.5
N4-C5-C15: 109.9
C6-C5-C15: 109.9
C5-C6-C7: 109.4
C6-C7-O8: 111.4
C7-O8-C9: 112.2
O8-C9-N10: 109.2
O8-C9-C15: 110.2
N10-C9-C15: 113.0
C9-N10-N11: 114.5